**Proton affinities of NCC=CF, calculated (isolated molecules, 298.15 K, machine-learned potential, ±0.017 eV)**

| ion formed | atom | proton affinity (eV) |
| --- | --- | --- |
| [NH3+]CC=CF | N | 9.423 |